Computed electron affinities of radicals (gas phase, 298.15 K, ±0.5 kcal/mol):

radical,anion,electron affinity (kcal/mol)
NS(=O)(=O)[CH]c1ccco1,NS(=O)(=O)[CH-]c1ccco1,46.7
[O]Cc1nc(Cl)cs1,[O-]Cc1nc(Cl)cs1,63.9
[O]C(O)(CF)C1CC1,[O-]C(O)(CF)C1CC1,67.8
CCOC1CCC([N]C(=O)c2ccccc2)c2ccccc2S1,CCOC1CCC([N-]C(=O)c2ccccc2)c2ccccc2S1,74.4
[NH]S(=O)(=O)Cc1ccco1,[NH-]S(=O)(=O)Cc1ccco1,79.3